**Computed reaction enthalpies from bond strengths (isolated molecules, 298.15 K, bond dissociation enthalpies in kJ/mol, ±2 kJ/mol)**

CC(C)(C)c1cocc1S + ClCl → Cl + CC(C)(C)c1coc(Cl)c1S: ΔH -113.2 kJ/mol
  broken: H-C in CC(C)(C)c1cocc1S 503.2, Cl-Cl in ClCl 242.0
  formed: H-Cl in Cl 431.1, C-Cl in CC(C)(C)c1coc(Cl)c1S 427.3